## Computed effects of one substituent (gas phase, 298.15 K, machine-learned potential, ±0.03 eV)

### Bond dissociation enthalpy

| substituent | molecule | product | bond dissociation enthalpy (eV) |
| --- | --- | --- | --- |
| 4-aminophenyl | Nc1ccc(-c2ccc(-c3cccs3)cc2)cc1 | Nc1ccc(-c2[c]cc(-c3cccs3)cc2)cc1 + [H] | 4.871 |
| methoxy | 2-(4-methoxyphenyl)thiophene, COc1ccc(-c2cccs2)cc1 | COc1[c]cc(-c2cccs2)cc1 + [H] | 4.882 |
| methoxymethyl | COCc1ccc(-c2cccs2)cc1 | COCc1[c]cc(-c2cccs2)cc1 + [H] | 4.889 |
| amino | 2-(4-aminophenyl)thiophene, Nc1ccc(-c2cccs2)cc1 | Nc1[c]cc(-c2cccs2)cc1 + [H] | 4.908 |
| chloro | 2-(4-chlorophenyl)thiophene, Clc1ccc(-c2cccs2)cc1 | Clc1[c]cc(-c2cccs2)cc1 + [H] | 4.949 |
| nitro | 2-(4-nitrophenyl)thiophene, O=[N+]([O-])c1ccc(-c2cccs2)cc1 | O=[N+]([O-])c1[c]cc(-c2cccs2)cc1 + [H] | 5.012 |

| substituent | molecule | product | bond dissociation enthalpy (eV) |
| --- | --- | --- | --- |
| fluoro | O=C(CCc1ccccc1)NCF | O=[C]NCF + [CH2]Cc1ccccc1 | 3.847 |
| methoxycarbonyl | COC(=O)CNC(=O)CCc1ccccc1 | COC(=O)CN[C]=O + [CH2]Cc1ccccc1 | 3.854 |
| acetyl | CC(=O)CNC(=O)CCc1ccccc1 | CC(=O)CN[C]=O + [CH2]Cc1ccccc1 | 3.855 |
| methoxy | COCNC(=O)CCc1ccccc1 | COCN[C]=O + [CH2]Cc1ccccc1 | 3.867 |
| dimethylamino | CN(C)CNC(=O)CCc1ccccc1 | CN(C)CN[C]=O + [CH2]Cc1ccccc1 | 3.873 |
| H | CNC(=O)CCc1ccccc1 | CN[C]=O + [CH2]Cc1ccccc1 | 3.879 |
| methyl | CCNC(=O)CCc1ccccc1 | CCN[C]=O + [CH2]Cc1ccccc1 | 3.893 |
| ethyl | CCCNC(=O)CCc1ccccc1 | CCCN[C]=O + [CH2]Cc1ccccc1 | 3.895 |
| carboxy | O=C(O)CNC(=O)CCc1ccccc1 | O=[C]NCC(=O)O + [CH2]Cc1ccccc1 | 3.895 |
| tert-butyl | CC(C)(C)CNC(=O)CCc1ccccc1 | CC(C)(C)CN[C]=O + [CH2]Cc1ccccc1 | 3.898 |
| ethynyl | C#CCNC(=O)CCc1ccccc1 | C#CCN[C]=O + [CH2]Cc1ccccc1 | 3.904 |
| amino | NCNC(=O)CCc1ccccc1 | NCN[C]=O + [CH2]Cc1ccccc1 | 3.905 |
| cyclopropyl | O=C(CCc1ccccc1)NCC1CC1 | O=[C]NCC1CC1 + [CH2]Cc1ccccc1 | 3.909 |
| aminomethyl | NCCNC(=O)CCc1ccccc1 | NCCN[C]=O + [CH2]Cc1ccccc1 | 3.923 |
| formyl | O=CCNC(=O)CCc1ccccc1 | O=[C]NCC=O + [CH2]Cc1ccccc1 | 3.924 |
| vinyl | C=CCNC(=O)CCc1ccccc1 | C=CCN[C]=O + [CH2]Cc1ccccc1 | 3.925 |
| chloro | O=C(CCc1ccccc1)NCCl | O=[C]NCCl + [CH2]Cc1ccccc1 | 3.928 |
| hydroxy | O=C(CCc1ccccc1)NCO | O=[C]NCO + [CH2]Cc1ccccc1 | 3.929 |
| trimethylsilyl | C[Si](C)(C)CNC(=O)CCc1ccccc1 | C[Si](C)(C)CN[C]=O + [CH2]Cc1ccccc1 | 3.934 |
| methylthio | CSCNC(=O)CCc1ccccc1 | CSCN[C]=O + [CH2]Cc1ccccc1 | 3.936 |
| mercapto | O=C(CCc1ccccc1)NCS | O=[C]NCS + [CH2]Cc1ccccc1 | 3.939 |
| isopropyl | CC(C)CNC(=O)CCc1ccccc1 | CC(C)CN[C]=O + [CH2]Cc1ccccc1 | 3.941 |
| propargyl | C#CCCNC(=O)CCc1ccccc1 | C#CCCN[C]=O + [CH2]Cc1ccccc1 | 3.942 |
| trifluoromethyl | O=C(CCc1ccccc1)NCC(F)(F)F | O=[C]NCC(F)(F)F + [CH2]Cc1ccccc1 | 3.945 |
| bromo | O=C(CCc1ccccc1)NCBr | O=[C]NCBr + [CH2]Cc1ccccc1 | 3.953 |
| 2-hydroxyethyl | O=C(CCc1ccccc1)NCCCO | O=[C]NCCCO + [CH2]Cc1ccccc1 | 3.956 |
| carbamoyl | NC(=O)CNC(=O)CCc1ccccc1 | NC(=O)CN[C]=O + [CH2]Cc1ccccc1 | 3.960 |
| phenyl | O=C(CCc1ccccc1)NCc1ccccc1 | O=[C]NCc1ccccc1 + [CH2]Cc1ccccc1 | 3.963 |
| acetoxy | CC(=O)OCNC(=O)CCc1ccccc1 | CC(=O)OCN[C]=O + [CH2]Cc1ccccc1 | 3.966 |
| acetamido | CC(=O)NCNC(=O)CCc1ccccc1 | CC(=O)NCN[C]=O + [CH2]Cc1ccccc1 | 3.978 |
| 4-pyridyl | O=C(CCc1ccccc1)NCc1ccncc1 | O=[C]NCc1ccncc1 + [CH2]Cc1ccccc1 | 3.990 |
| cyano | N#CCNC(=O)CCc1ccccc1 | N#CCN[C]=O + [CH2]Cc1ccccc1 | 3.993 |
| hydroxymethyl | O=C(CCc1ccccc1)NCCO | O=[C]NCCO + [CH2]Cc1ccccc1 | 3.995 |
| nitro | O=C(CCc1ccccc1)NC[N+](=O)[O-] | O=[C]NC[N+](=O)[O-] + [CH2]Cc1ccccc1 | 4.017 |
| methylsulfonyl | CS(=O)(=O)CNC(=O)CCc1ccccc1 | CS(=O)(=O)CN[C]=O + [CH2]Cc1ccccc1 | 4.038 |

### Loss of water

| substituent | molecule | product | reaction enthalpy (eV) |
| --- | --- | --- | --- |
| propynyl | CC#CC(O)CB(O)O | CC#CC=CB(O)O + O | 0.241 |
| 4-methoxyphenyl | COc1ccc(C(O)CB(O)O)cc1 | COc1ccc(C=CB(O)O)cc1 + O | 0.378 |
| methoxycarbonyl | COC(=O)C(O)CB(O)O | COC(=O)C=CB(O)O + O | 0.397 |
| H | OCCB(O)O | C=CB(O)O + O | 0.483 |
| methoxy | COC(O)CB(O)O | COC=CB(O)O + O | 0.580 |
| phenoxy | OB(O)CC(O)Oc1ccccc1 | OB(O)C=COc1ccccc1 + O | 0.588 |